Computed geometry (gas phase, Å, at the energy minimum)

20
C5H11NO2S
C -2.806 0.314 1.029
H -2.819 1.215 1.640
C 0.214 -0.154 -1.197
H 0.410 0.316 -2.160
C 0.148 0.916 -0.112
C -0.059 0.388 1.305
H -0.652 1.612 -0.367
C 1.268 -1.219 -0.947
H -3.722 -0.244 1.206
N 2.607 -0.571 -0.809
O 3.103 -0.101 -1.821
O 3.102 -0.517 0.308
S -1.441 -0.756 1.511
H 1.071 1.503 -0.117
H -0.741 -0.675 -1.266
H -0.189 1.222 1.995
H 1.350 -1.899 -1.789
H -2.758 0.582 -0.024
H 1.097 -1.765 -0.026
H 0.817 -0.168 1.638

Structure: CSCCCC[N+](=O)[O-]

18
C9H7NO
H 2.926 0.054 3.758
C 1.932 -1.295 2.374
H -1.951 -1.482 -2.665
O 1.093 -1.125 1.321
C -0.588 -0.131 -0.753
H -0.087 1.749 0.060
C 1.599 0.889 2.143
C 2.275 -0.100 2.917
N -3.556 0.543 -4.575
H -0.459 -1.203 -0.682
C -1.431 0.383 -1.801
H 2.187 -2.311 2.610
H 1.626 1.957 2.272
C 0.039 0.675 0.127
C -2.056 -0.406 -2.696
H -1.561 1.457 -1.865
C -2.882 0.127 -3.728
C 0.894 0.218 1.185

Structure: N#C/C=C/C=C/c1ccco1

18
C9H7NO
C -0.831 1.513 0.489
C -0.745 0.428 1.437
O 0.644 -0.537 -1.043
H -0.393 1.389 -0.490
H -1.200 0.605 2.404
C 1.624 -2.506 -1.437
C -1.533 3.748 -0.137
H 1.148 -3.308 0.611
C 1.101 -2.513 -0.111
C 1.319 -1.290 -1.951
C -1.444 2.673 0.796
H -1.894 2.834 1.766
C -0.161 -0.775 1.244
H -0.188 -1.480 2.065
H 2.153 -3.296 -1.940
C 0.513 -1.294 0.085
N -1.613 4.631 -0.884
H 1.501 -0.823 -2.901

Structure: N#C/C=C/C=C\c1ccco1

18
C9H7NO
C -1.588 2.396 -1.203
H -2.636 2.619 -1.137
H -0.581 3.927 -2.372
H -0.796 -0.898 0.728
C -0.541 3.016 -1.803
C 0.513 -3.032 1.817
H 1.620 2.383 -1.827
C 0.604 2.213 -1.519
N -2.004 -3.172 2.394
C 0.852 0.042 -0.194
H 1.919 0.008 -0.383
C 0.162 1.162 -0.767
H 2.094 -2.041 0.884
C -0.876 -3.107 2.134
O -1.182 1.267 -0.568
C 0.270 -0.930 0.538
H 1.139 -3.826 2.196
C 1.029 -2.026 1.082

Structure: N#C/C=C\C=C\c1ccco1